Calculated conformers (isolated molecules, atoms numbered as in the SMILES, hydrogens last, ±0.4 kJ/mol)

C[C@H](c1cnncn1)[C@H]1C[C@H]2SCNC[C@H]2OC[C@H]1N:

| conformer | shape | energy above the lowest (kJ/mol) |
| --- | --- | --- |
| 1 | C1-C2-C3-C4 -25°; C1-C2-C9-C10 -49°; C18-C19-N20-H40 46°; C10 on C11 axial; O17 on C16 equatorial | 0.00 |
| 2 | C1-C2-C3-C4 -60°; C1-C2-C9-C10 -177°; C18-C19-N20-H40 173°; C10 on C11 axial; O17 on C16 equatorial | 0.66 |
| 3 | C1-C2-C3-C4 147°; C1-C2-C9-C10 -49°; C18-C19-N20-H40 -173°; C10 on C11 axial; O17 on C16 equatorial | 6.00 |
| 4 | C1-C2-C3-C4 101°; C1-C2-C9-C10 -180°; C18-C19-N20-H40 -63°; C10 on C11 equatorial; O17 on C16 axial | 8.79 |
| 5 | C1-C2-C3-C4 106°; C1-C2-C9-C10 -177°; C18-C19-N20-H40 -70° | 11.59 |

C[C@H](c1cnncn1)[C@H]1C[C@H]2SCNC[C@@H]2OC[C@H]1N:

| conformer | shape | energy above the lowest (kJ/mol) |
| --- | --- | --- |
| 1 | C1-C2-C3-C4 108°; C1-C2-C9-C10 -178°; C18-C19-N20-H40 -72°; C10 on C11 equatorial; O17 on C16 equatorial | 0.00 |
| 2 | C1-C2-C3-C4 101°; C1-C2-C9-C10 -180°; C18-C19-N20-H40 -60°; C10 on C11 equatorial; O17 on C16 equatorial | 0.13 |
| 3 | C1-C2-C3-C4 -61°; C1-C2-C9-C10 -178°; C18-C19-N20-H40 -60°; C10 on C11 equatorial; O17 on C16 equatorial | 4.21 |
| 4 | C1-C2-C3-C4 -61°; C1-C2-C9-C10 -179°; C18-C19-N20-H40 70°; C10 on C11 equatorial; O17 on C16 equatorial | 4.55 |
| 5 | C1-C2-C3-C4 -59°; C1-C2-C9-C10 -176°; C18-C19-N20-H40 -70°; C10 on C11 equatorial; O17 on C16 equatorial | 5.70 |

C[C@H](c1cnncn1)[C@H]1C[C@@H]2SCNC[C@H]2OC[C@H]1N:

| conformer | shape | energy above the lowest (kJ/mol) |
| --- | --- | --- |
| 1 | C1-C2-C3-C4 113°; C1-C2-C9-C10 176°; C18-C19-N20-H40 26°; C10 on C11 equatorial; O17 on C16 equatorial; hydrogen bond N20-H···O17 2.15 Å | 0.00 |
| 2 | C1-C2-C3-C4 -16°; C1-C2-C9-C10 -52°; C18-C19-N20-H40 34°; C10 on C11 equatorial; O17 on C16 equatorial; hydrogen bond N20-H···O17 2.22 Å | 3.33 |
| 3 | C1-C2-C3-C4 110°; C1-C2-C9-C10 170°; C18-C19-N20-H40 -60° | 6.40 |
| 4 | C1-C2-C3-C4 139°; C1-C2-C9-C10 -55°; C18-C19-N20-H40 -26°; C10 on C11 equatorial; O17 on C16 equatorial | 8.01 |
| 5 | C1-C2-C3-C4 118°; C1-C2-C9-C10 -179°; C18-C19-N20-H40 -54°; C10 on C11 equatorial; O17 on C16 equatorial | 8.43 |

CCOc1cc([N+](=O)[O-])cc(CSc2ncncc2C#N)c1CN:

| conformer | shape | energy above the lowest (kJ/mol) |
| --- | --- | --- |
| 1 | C1-C2-O3-C4 -180°; C2-O3-C4-C5 -1°; C5-C6-N7-O8 1°; C10-C11-C12-S13 -106°; C11-C12-S13-C14 -126° | 0.00 |
| 2 | C1-C2-O3-C4 -180°; C2-O3-C4-C5 -1°; C5-C6-N7-O8 179°; C10-C11-C12-S13 -102°; C11-C12-S13-C14 -173° | 1.23 |
| 3 | C1-C2-O3-C4 179°; C2-O3-C4-C5 2°; C5-C6-N7-O8 -1°; C10-C11-C12-S13 -55°; C11-C12-S13-C14 -72° | 6.14 |
| 4 | C1-C2-O3-C4 76°; C2-O3-C4-C5 7°; C5-C6-N7-O8 -2°; C10-C11-C12-S13 -96°; C11-C12-S13-C14 -176° | 8.33 |
| 5 | C1-C2-O3-C4 -80°; C2-O3-C4-C5 -2°; C5-C6-N7-O8 -179°; C10-C11-C12-S13 2°; C11-C12-S13-C14 -76° | 13.71 |